## Enthalpies of isomers (calculated, isolated molecules, 298.15 K)

### C6H8BF3N4O4 (±0.3 kcal/mol)

isomer	relative enthalpy (kcal/mol)
COCc1nn[nH]c1B(O)OC(F)(F)/C(F)=N/O	0.0
COCc1nn[nH]c1B(O)OC(F)(F)/C(F)=N\O	4.1

### C8H11N (±0.4 kcal/mol)

isomer	relative enthalpy (kcal/mol)
CCc1cc(C)ccn1	0.0
CCc1ccc(C)cn1	0.9
CCc1ccncc1C	2.2
CCc1cnccc1C	2.2
CCc1cncc(C)c1	2.5
Cc1ccccc1CN	3.3

### C10H17F3O3S (±0.7 kcal/mol)

isomer	relative enthalpy (kcal/mol)
CC(C)(COC(F)(F)F)[C@@H]1C[C@H](S(C)(=O)=O)C1	0.0
CC(C)(CS(C)(=O)=O)[C@@H]1C[C@H](OC(F)(F)F)C1	1.3

### C13H17NO (±0.7 kcal/mol)

isomer	relative enthalpy (kcal/mol)
NC(=O)[C@@H]1CC[C@@H](c2ccccc2)CC1	0.0
CC(=O)C/C=C/c1cccc(N(C)C)c1	42.7
COc1ccc(C(=N)CC2CCC2)cc1	55.3
COc1ccc(CC(=N)C2CCC2)cc1	55.7
C=C[C@H](C)N/C=C\c1ccc(OC)cc1	58.9
CC(C)(C)/C=C/C=N/Oc1ccccc1	69.8
C[C@H]1CCCCCN1C#Cc1ccco1	82.8
Cc1ccc([C@H](CC2CCC2)N=O)cc1	87.9

### C5H5F3O (±0.4 kcal/mol)

isomer	relative enthalpy (kcal/mol)
C=C/C=C\OC(F)(F)F	0.0
OCC#CCC(F)(F)F	16.3

### C17H21NO3S (±0.3 kcal/mol)

isomer	relative enthalpy (kcal/mol)
O=C(Nc1ccc2c(c1)CCS2)[C@H]1CCO[C@@H]2OCCC[C@@H]21	0.0
O=C(Nc1ccc2c(c1)CCS2)[C@H]1CCO[C@@H]2OCCC[C@H]21	1.0
O=C(Nc1ccc2c(c1)CCS2)[C@H]1CCO[C@H]2OCCC[C@@H]21	3.2
O=C(Nc1ccc2c(c1)CCS2)[C@H]1CCO[C@H]2OCCC[C@H]21	4.0

### C18H27F2N3O (±0.3 kcal/mol)

isomer	relative enthalpy (kcal/mol)
CN(C)[C@H]1CN(C#CN2[C@H]3CCO[C@H]32)C[C@]2(C(F)F)CCCC[C@H]12	0.0
CN(C)[C@H]1CN(C#CN2[C@H]3CCO[C@H]32)C[C@@]2(C(F)F)CCCC[C@H]12	1.8
CN(C)[C@H]1CN(C#CN2[C@H]3CCO[C@H]32)C[C@@]2(C(F)F)CCCC[C@@H]12	4.4

### C8H16FN3O4 (±0.3 kcal/mol)

isomer	relative enthalpy (kcal/mol)
CO[C@H]1C[C@@H](NN)C[C@@H](CO)[C@]1(F)[N+](=O)[O-]	0.0
CO[C@H]1C[C@H](NN)C[C@@H](CO)[C@@]1(F)[N+](=O)[O-]	1.3
CO[C@H]1C[C@H](NN)C[C@H](CO)[C@]1(F)[N+](=O)[O-]	1.6
CO[C@H]1C[C@@H](NN)C[C@H](CO)[C@]1(F)[N+](=O)[O-]	1.9